**Reaction energies (computed, isolated molecules, 298.15 K, from a machine-learned potential, ±0.7 kcal/mol)**

reaction: type, ΔH (kcal/mol)
C=CC(C)NC=C[N+](=O)[O-] + Cl ⇌ CC(CCCl)NC=C[N+](=O)[O-]: addition of hydrogen chloride to the C=C bond, -14.7
C=CC(C)NC=C[N+](=O)[O-] + O ⇌ CC(O)C(C)NC=C[N+](=O)[O-]: addition of water to the C=C bond, -13.4
C=CC(C)NC=C[N+](=O)[O-] + C ⇌ C=CCNC=C[N+](=O)[O-] + CC: exchange of groups with methane, 5.6
C=CC(C)NC=C[N+](=O)[O-] + Br ⇌ C=CC(C)NCC(Br)[N+](=O)[O-]: addition of hydrogen bromide to the C=C bond, -1.0
NC(=O)COCCO ⇌ C=COCC(N)=O + O: loss of water, 5.8
NC(=O)COCCO + ClCl ⇌ NC(=O)COCC(O)Cl + Cl: chlorination of a saturated carbon, -33.9
NC(=O)COCCO + ClCl ⇌ NC(=O)COC(Cl)CO + Cl: chlorination of a saturated carbon, -33.1
NC(=O)COCCO + C ⇌ CC(N)=O + COCCO: exchange of groups with methane, 5.0
O=[N+]([O-])c1ccc2c(CO)c[nH]c2c1 + O[N+](=O)[O-] ⇌ O=[N+]([O-])c1ccc2c(CO)c([N+](=O)[O-])[nH]c2c1 + O: nitration of the aromatic ring with nitric acid, -28.2
O=[N+]([O-])c1ccc2c(CO)c[nH]c2c1 + O[N+](=O)[O-] ⇌ O=[N+]([O-])c1cc2[nH]cc(CO)c2cc1[N+](=O)[O-] + O: nitration of the aromatic ring with nitric acid, -20.0
O=[N+]([O-])c1ccc2c(CO)c[nH]c2c1 + ClCl ⇌ O=[N+]([O-])c1cc2[nH]cc(CO)c2cc1Cl + Cl: chlorination of the aromatic ring, -21.4
O=[N+]([O-])c1ccc2c(CO)c[nH]c2c1 + ClCl ⇌ O=[N+]([O-])c1cc(Cl)c2c(CO)c[nH]c2c1 + Cl: chlorination of the aromatic ring, -28.5
C=CSc1cnccn1 + C=CC=C ⇌ C1=CCC(Sc2cnccn2)CC1: Diels-Alder reaction with 1,3-butadiene, -41.2
C=CSc1cnccn1 + O[N+](=O)[O-] ⇌ C=CSc1cncc([N+](=O)[O-])n1 + O: nitration of the aromatic ring with nitric acid, -26.6
C=CSc1cnccn1 + O[N+](=O)[O-] ⇌ C=CSc1cnc([N+](=O)[O-])cn1 + O: nitration of the aromatic ring with nitric acid, -26.6
C=CSc1cnccn1 + Cl ⇌ ClCCSc1cnccn1: addition of hydrogen chloride to the C=C bond, -15.8
N#Cc1ccc(C=CC=NC(F)F)cc1 + ClCl ⇌ N#Cc1ccc(C=CC=NC(F)F)cc1Cl + Cl: chlorination of the aromatic ring, -27.0
N#Cc1ccc(C=CC=NC(F)F)cc1 + O[N+](=O)[O-] ⇌ N#Cc1ccc(C=CC=NC(F)F)cc1[N+](=O)[O-] + O: nitration of the aromatic ring with nitric acid, -22.7
N#Cc1ccc(C=CC=NC(F)F)cc1 + O ⇌ N#Cc1ccc(CC(O)C=NC(F)F)cc1: addition of water to the C=C bond, -6.4
N#Cc1ccc(C=CC=NC(F)F)cc1 + C ⇌ C#N + Cc1ccc(C=CC=NC(F)F)cc1: exchange of groups with methane, 7.8
COC(=O)CC(=O)N(C)CCc1ccccc1 + ClCl ⇌ CN(CCc1ccccc1)C(=O)CC(=O)OCCl + Cl: chlorination of a saturated carbon, -27.8
COC(=O)CC(=O)N(C)CCc1ccccc1 + ClCl ⇌ COC(=O)CC(=O)N(C)CCc1ccccc1Cl + Cl: chlorination of the aromatic ring, -30.4
COC(=O)CC(=O)N(C)CCc1ccccc1 + O ⇌ CN(CCc1ccccc1)C(=O)CC(=O)O + CO: hydrolysis of the C(=O)-O bond, 2.3
COC(=O)CC(=O)N(C)CCc1ccccc1 + O ⇌ CNCCc1ccccc1 + COC(=O)CC(=O)O: hydrolysis of the C(=O)-N bond, 7.9
OCC1CCCC1Cl + C ⇌ CC1CCCC1Cl + CO: exchange of groups with methane, 6.2
OCC1CCCC1Cl ⇌ OCC1=CCCC1 + Cl: loss of hydrogen chloride, 14.4
OCC1CCCC1Cl + O ⇌ OCC1CCCC1O + Cl: exchange of chlorine for hydroxyl, 5.2
OCC1CCCC1Cl ⇌ C=C1CCCC1Cl + O: loss of water, 8.3
C=CC1CCCC(S(C)(=O)=O)N1 + [H][H] ⇌ CCC1CCCC(S(C)(=O)=O)N1: hydrogenation of the C=C bond, -30.8
C=CC1CCCC(S(C)(=O)=O)N1 + C ⇌ C=C + CC1CCCC(S(C)(=O)=O)N1: exchange of groups with methane, 4.2
C=CC1CCCC(S(C)(=O)=O)N1 + ClCl ⇌ C=CC1NC(S(C)(=O)=O)CCC1Cl + Cl: chlorination of a saturated carbon, -29.9
C=CC1CCCC(S(C)(=O)=O)N1 + ClCl ⇌ C=CC1CCC(Cl)C(S(C)(=O)=O)N1 + Cl: chlorination of a saturated carbon, -26.9
CSC1CCN(c2ccccc2)C(=O)C1 + ClCl ⇌ CSC1CC(=O)N(c2ccccc2)C(Cl)C1 + Cl: chlorination of a saturated carbon, -30.3
CSC1CCN(c2ccccc2)C(=O)C1 + O[N+](=O)[O-] ⇌ CSC1CCN(c2ccc([N+](=O)[O-])cc2)C(=O)C1 + O: nitration of the aromatic ring with nitric acid, -30.9
CSC1CCN(c2ccccc2)C(=O)C1 + ClCl ⇌ O=C1CC(SCCl)CCN1c1ccccc1 + Cl: chlorination of a saturated carbon, -27.4
CSC1CCN(c2ccccc2)C(=O)C1 + O[N+](=O)[O-] ⇌ CSC1CCN(c2cccc([N+](=O)[O-])c2)C(=O)C1 + O: nitration of the aromatic ring with nitric acid, -31.0
COC(=O)CC(=O)CBr + C ⇌ CC(=O)CBr + COC(C)=O: exchange of groups with methane, 1.1
COC(=O)CC(=O)CBr + ClCl ⇌ COC(=O)CC(=O)C(Cl)Br + Cl: chlorination of a saturated carbon, -23.1
COC(=O)CC(=O)CBr + CO ⇌ COC(=O)CC(O)(CBr)OC: addition of methanol to the carbonyl group, -14.1
COC(=O)CC(=O)CBr + ClCl ⇌ O=C(CBr)CC(=O)OCCl + Cl: chlorination of a saturated carbon, -27.3